# Bond lengths and angles, computed (gas phase, atoms numbered as in the SMILES, hydrogens last)

## C[Si](C)(C)[C@@]1(Nc2conn2)CS[C@@]2(S)CCC[C@@H]2C1

bond	length (Å)
C1-Si2	1.871
Si2-C3	1.873
Si2-C4	1.871
Si2-C5	1.935
C5-N6	1.499
N6-C7	1.390
C7:C8	1.359
C8:O9	1.338
O9:N10	1.409
N10:N11	1.260
C5-C12	1.534
C12-S13	1.806
S13-C14	1.805
C14-S15	1.837
C14-C16	1.527
C16-C17	1.546
C17-C18	1.550
C18-C19	1.530
C19-C20	1.516
C20-C5	1.543
N11:C7	1.382
C19-C14	1.532
C1-H21	1.092
C1-H22	1.090
C1-H23	1.092
C3-H24	1.089
C3-H25	1.091
C3-H26	1.093
C4-H27	1.090
C4-H28	1.093
C4-H29	1.092
N6-H30	1.012
C8-H31	1.073
C12-H32	1.093
C12-H33	1.090
S15-H34	1.337
C16-H35	1.088
C16-H36	1.093
C17-H37	1.088
C17-H38	1.087
C18-H39	1.089
C18-H40	1.090
C19-H41	1.091
C20-H42	1.095
C20-H43	1.096

angle	value (degrees)
C1-Si2-C3	107.3
C1-Si2-C4	110.5
C1-Si2-C5	109.3
C3-Si2-C4	106.9
C3-Si2-C5	116.2
C4-Si2-C5	106.6
Si2-C5-N6	109.3
Si2-C5-C12	113.5
Si2-C5-C20	113.0
N6-C5-C12	106.2
N6-C5-C20	103.4
C12-C5-C20	110.6
C5-N6-C7	120.6
N6-C7-C8	131.9

## C[Si](C)(C)[C@@]1(Nc2conn2)CS[C@@]2(S)CCC[C@H]2C1

bond	length (Å)
C1-Si2	1.870
Si2-C3	1.867
Si2-C4	1.872
Si2-C5	1.919
C5-N6	1.476
N6-C7	1.392
C7:C8	1.356
C8:O9	1.328
O9:N10	1.441
N10:N11	1.250
C5-C12	1.531
C12-S13	1.816
S13-C14	1.813
C14-S15	1.823
C14-C16	1.535
C16-C17	1.542
C17-C18	1.550
C18-C19	1.535
C19-C20	1.534
C20-C5	1.539
N11:C7	1.390
C19-C14	1.538
C1-H21	1.090
C1-H22	1.091
C1-H23	1.092
C3-H24	1.091
C3-H25	1.091
C3-H26	1.090
C4-H27	1.090
C4-H28	1.091
C4-H29	1.092
N6-H30	1.015
C8-H31	1.074
C12-H32	1.090
C12-H33	1.091
S15-H34	1.339
C16-H35	1.089
C16-H36	1.090
C17-H37	1.089
C17-H38	1.088
C18-H39	1.087
C18-H40	1.090
C19-H41	1.091
C20-H42	1.096
C20-H43	1.091

angle	value (degrees)
C1-Si2-C3	110.2
C1-Si2-C4	107.8
C1-Si2-C5	111.6
C3-Si2-C4	109.6
C3-Si2-C5	109.0
C4-Si2-C5	108.5
Si2-C5-N6	109.8
Si2-C5-C12	107.9
Si2-C5-C20	110.2
N6-C5-C12	105.8
N6-C5-C20	114.5
C12-C5-C20	108.3
C5-N6-C7	119.1
N6-C7-C8	128.5

## C[Si](C)(C)[C@@]1(Nc2conn2)CS[C@]2(S)CCC[C@@H]2C1

bond	length (Å)
C1-Si2	1.869
Si2-C3	1.862
Si2-C4	1.874
Si2-C5	1.925
C5-N6	1.488
N6-C7	1.393
C7:C8	1.358
C8:O9	1.335
O9:N10	1.422
N10:N11	1.255
C5-C12	1.534
C12-S13	1.807
S13-C14	1.815
C14-S15	1.831
C14-C16	1.531
C16-C17	1.524
C17-C18	1.532
C18-C19	1.549
C19-C20	1.526
C20-C5	1.547
N11:C7	1.382
C19-C14	1.562
C1-H21	1.092
C1-H22	1.092
C1-H23	1.088
C3-H24	1.092
C3-H25	1.091
C3-H26	1.088
C4-H27	1.091
C4-H28	1.092
C4-H29	1.091
N6-H30	1.014
C8-H31	1.074
C12-H32	1.090
C12-H33	1.093
S15-H34	1.339
C16-H35	1.094
C16-H36	1.089
C17-H37	1.088
C17-H38	1.089
C18-H39	1.089
C18-H40	1.092
C19-H41	1.090
C20-H42	1.095
C20-H43	1.093

angle	value (degrees)
C1-Si2-C3	112.3
C1-Si2-C4	106.4
C1-Si2-C5	111.4
C3-Si2-C4	109.1
C3-Si2-C5	109.2
C4-Si2-C5	108.3
Si2-C5-N6	111.9
Si2-C5-C12	110.4
Si2-C5-C20	109.6
N6-C5-C12	110.9
N6-C5-C20	103.8
C12-C5-C20	110.1
C5-N6-C7	119.1
N6-C7-C8	131.7